# Reaction enthalpies from bond strengths (computed, isolated molecules, 298.15 K, bond dissociation enthalpies in kJ/mol, machine-learned potential, ±2 kJ/mol)

C=CCCc1cccc([N+](=O)[O-])c1 + O -> O=[N+]([O-])c1cccc(O)c1 + C=CCC: ΔH 38.5 kJ/mol
  broken: C-C in C=CCCc1cccc([N+](=O)[O-])c1 436.4, O-H in O 496.4
  formed: C-O in O=[N+]([O-])c1cccc(O)c1 469.2, C-H in C=CCC 425.1